Heats of reaction (computed, isolated molecules, 298.15 K, ±3 kJ/mol)

reaction	type	reaction enthalpy (kJ/mol)
Nc1ccc(C(Cl)S(=O)(=O)O)cc1 + Cl (hydrogen chloride) = Nc1ccc(CS(=O)(=O)O)cc1 + ClCl (chlorine)	reverse of the chlorination of a saturated carbon	101
CC(=O)c1c([N+](=O)[O-])[nH]c2cc(N(C)C)ccc12 + O (water) = CC(=O)c1c[nH]c2cc(N(C)C)ccc12 + O[N+](=O)[O-] (nitric acid)	reverse of the nitration of the aromatic ring with nitric acid	106
CSC1CC1(O)OC(F)(F)F = CSC1C=C1OC(F)(F)F + O (water)	reverse of the addition of water to the C=C bond	172
CC(=O)C=CC(O)S(=O)(=O)CCl + Cl (hydrogen chloride) = CC(=O)C=CC(O)S(C)(=O)=O + ClCl (chlorine)	reverse of the chlorination of a saturated carbon	88
C=C[Si](C)(C)C + CC(=O)O (acetic acid) = C[Si](C)(C)C=CC(=O)O + C (methane)	reverse of the exchange of groups with methane	-19
NC(CCCl)C(=O)NCF = C=CC(N)C(=O)NCF + Cl (hydrogen chloride)	reverse of the addition of hydrogen chloride to the C=C bond	60